## Computed tautomers (isolated molecules, 298.15 K, ±3 kJ/mol)

tautomer A,tautomer B,ΔH (A to B) (kJ/mol),ΔG (A to B) (kJ/mol),B at equilibrium (%)
N#CCNC(C(=O)O)c1ccc(C#N)cc1,N#CCNC(=C(O)O)c1ccc(C#N)cc1,71,73,<1
N#CCNC(CF)C(=O)O,N#CCNC(CF)=C(O)O,79,79,<1
N#CCNC(CN)C(=O)O,N#CCNC(CN)=C(O)O,78,80,<1
N#CNC(C(=O)O)c1ccc(F)cc1,N#CNC(=C(O)O)c1ccc(F)cc1,83,84,<1
N#CNC(C(=O)O)c1ccco1,N#CNC(=C(O)O)c1ccco1,66,69,<1
N#CNC(CN)C(=O)O,N#CNC(CN)=C(O)O,95,91,<1
N#Cc1ccc(C(NBr)C(=O)O)cc1,N#Cc1ccc(C(NBr)=C(O)O)cc1,58,60,<1
N#Cc1ccc(NC(Br)C(=O)O)cc1,N#Cc1ccc(NC(Br)=C(O)O)cc1,94,94,<1
N#Cc1ccc(NC(Br)C(=O)O)cc1,N#Cc1ccc(N=C(Br)C(O)O)cc1,92,91,<1